Geometry (computed, isolated molecules, Å, at the energy minimum)

31
C15H15N
H -2.444 -3.893 0.253
H 4.808 -1.673 0.508
H 0.608 2.323 1.339
H -4.605 0.374 -0.625
C 0.136 2.060 -0.749
H 4.927 0.090 -1.227
C -2.895 -2.930 0.054
H -0.568 2.893 -0.776
H -0.008 -0.132 -0.628
C -4.793 -1.738 -0.306
H -5.871 -1.737 -0.401
C 1.145 2.278 0.391
C -2.692 -0.565 -0.315
H 1.632 3.243 0.245
H 0.681 2.061 -1.696
C 4.143 0.114 -0.483
C 3.204 1.138 -0.501
C -0.608 0.772 -0.610
H -1.027 -1.893 0.071
C -1.934 0.683 -0.462
N -4.227 -2.923 -0.068
H 3.015 -1.593 2.213
C 4.078 -0.876 0.492
C -4.081 -0.552 -0.432
C 2.185 1.192 0.452
C -2.096 -1.802 -0.056
C 3.070 -0.831 1.448
C 2.131 0.195 1.425
H 1.347 0.225 2.171
H -2.525 1.593 -0.469
H 3.262 1.907 -1.261
SMILES: C(=C\c1ccncc1)/CCc1ccccc1

25
C12H11NO
C -1.960 3.213 -1.400
C -0.544 0.916 -1.138
C 1.362 -1.418 0.788
H -0.722 -0.633 2.733
C -0.500 1.710 -2.278
C 2.831 -2.838 0.002
H 1.430 -4.330 -0.717
C -0.467 -0.101 1.824
H -2.723 2.842 0.569
C 1.618 -3.387 -0.238
H 1.214 0.698 0.763
H -2.517 4.131 -1.531
C -1.340 1.313 -0.063
C -1.453 0.540 1.184
O 2.698 -1.636 0.629
H -2.439 0.529 1.635
H 3.839 -3.154 -0.195
C -2.075 2.489 -0.222
H -0.418 -2.546 0.267
H 0.012 -0.011 -1.107
C 0.979 -0.131 1.433
C 0.654 -2.457 0.276
N -1.184 2.847 -2.425
H 0.113 1.413 -3.118
H 1.593 0.000 2.327
SMILES: C(=C/c1ccncc1)/Cc1ccco1

25
C12H11NO
H 4.067 1.875 -2.276
H -2.270 -4.083 2.785
H -0.380 0.161 1.989
C -1.227 -1.491 0.867
O 1.658 3.575 -0.867
C 2.828 3.507 -1.562
H 3.262 4.448 -1.842
C -0.550 0.746 -0.007
C 0.015 2.120 0.166
H -0.852 0.480 -1.014
H -2.194 -3.896 -1.311
C 2.173 1.422 -1.135
C 3.191 2.218 -1.756
H 2.119 0.349 -1.078
C -1.518 -2.225 2.016
C -1.477 -2.116 -0.357
H 0.196 2.320 1.225
C -2.040 -3.507 1.898
H -0.705 2.866 -0.181
C 1.273 2.293 -0.613
H -1.260 -1.623 -1.294
C -1.999 -3.401 -0.369
C -0.682 -0.134 0.989
H -1.342 -1.801 2.995
N -2.285 -4.105 0.731
SMILES: C(=C\c1ccncc1)/Cc1ccco1

25
C12H11NS
C -3.141 3.031 0.636
N 4.285 -1.858 1.365
C 0.260 -1.247 0.010
C -2.928 2.077 -1.463
H -3.052 1.984 -2.532
H 1.203 -3.186 1.612
C 1.969 -2.492 1.291
C 1.646 -1.423 0.457
H -0.437 -2.009 0.346
H 4.791 -0.182 0.289
C -2.271 1.143 -0.711
H -1.712 -0.160 -2.262
H 3.538 -3.491 2.363
H -3.391 3.700 1.441
C 3.971 -0.831 0.566
H -2.194 -0.995 -0.793
C -3.431 3.162 -0.691
C 3.281 -2.664 1.713
C 2.694 -0.574 0.093
S -2.256 1.598 0.950
H 0.460 0.533 -1.098
H -3.976 3.997 -1.102
H 2.530 0.279 -0.550
C -0.202 -0.255 -0.757
C -1.637 -0.136 -1.172
SMILES: C(=C\c1ccncc1)/Cc1cccs1

21
C8H12O
H -2.213 0.137 -2.648
O 2.510 0.700 2.415
H 2.215 0.907 -0.701
H -0.952 1.119 -0.919
C -1.549 -0.965 -0.973
C 1.970 1.117 1.416
C 0.471 1.369 1.378
H -1.940 -2.207 0.733
H 2.743 2.452 -0.052
H 3.741 1.006 0.223
H -0.468 -2.619 -0.133
C -0.221 0.172 0.797
C -1.499 -2.284 -0.262
C -2.185 -0.820 -2.145
H 0.144 1.543 2.403
C 2.725 1.378 0.140
H 0.254 2.250 0.772
H -2.041 -3.042 -0.821
H -0.140 -0.747 1.366
H -2.684 -1.652 -2.622
C -0.884 0.186 -0.367
SMILES: C=C(C)/C=C/CC(C)=O

16
C6H9Cl
C -0.417 -0.310 -0.358
C -1.079 -2.072 1.252
H -1.701 -2.436 0.440
H 1.657 2.457 -0.295
H 0.591 2.242 -2.398
C -0.327 -0.853 0.863
H -1.689 -1.914 2.136
C 1.203 1.583 0.166
H 1.998 0.911 0.490
H -1.055 -0.786 -1.096
H 0.666 1.906 1.059
C 0.282 0.895 -0.796
C 0.089 1.354 -2.042
Cl 0.049 -3.407 1.683
H -0.578 0.846 -2.725
H 0.310 -0.414 1.621
SMILES: C=C(C)/C=C/CCl